# Conformers of Cc1c(CN)ccc2nnccc12 (computed, gas phase, atoms numbered as in the SMILES, hydrogens last, ±0.004 eV)

| conformer | shape | energy above the lowest (eV) |
| --- | --- | --- |
| 1 | C2-C3-C4-N5 -68°; C3-C4-N5-H19 -176° | 0.000 |
| 2 | C2-C3-C4-N5 -78°; C3-C4-N5-H19 58° | 0.014 |
| 3 | C2-C3-C4-N5 -97°; C3-C4-N5-H19 61° | 0.041 |
| 4 | C2-C3-C4-N5 -170°; C3-C4-N5-H19 -172° | 0.041 |
| 5 | C2-C3-C4-N5 179°; C3-C4-N5-H19 -59° | 0.050 |